Molecules relaxed and distorted: computed positions (Å); atoms in the order of the SMILES, hydrogens last

## COC[C@H]1O[C@@H]1Oc1ccccc1

Relaxed:
{"atoms": ["C", "O", "C", "C", "O", "C", "O", "C", "C", "C", "C", "C", "C", "H", "H", "H", "H", "H", "H", "H", "H", "H", "H", "H", "H"],
 "positions": [[2.033, 3.221, -2.208], [1.704, 2.247, -3.183], [0.63, 1.429, -2.789], [0.973, 0.513, -1.652], [0.791, 1.036, -0.309], [-0.048, -0.006, -0.76], [0.151, -1.257, -0.22], [-0.501, -1.501, 0.968], [-0.662, -2.838, 1.315], [-1.296, -3.162, 2.505], [-1.772, -2.16, 3.347], [-1.601, -0.829, 2.99], [-0.96, -0.486, 1.801], [1.156, 3.82, -1.949], [2.79, 3.862, -2.649], [2.424, 2.766, -1.296], [-0.238, 2.037, -2.507], [0.372, 0.829, -3.661], [1.874, -0.079, -1.762], [-1.093, 0.268, -0.861], [-0.289, -3.6, 0.647], [-1.421, -4.201, 2.774], [-2.266, -2.415, 4.273], [-1.956, -0.044, 3.641], [-0.797, 0.551, 1.547]]}

5.496 eV higher:
{"atoms": ["C", "O", "C", "C", "O", "C", "O", "C", "C", "C", "C", "C", "C", "H", "H", "H", "H", "H", "H", "H", "H", "H", "H", "H", "H"],
 "positions": [[1.993, 3.19, -2.21], [1.747, 2.295, -3.246], [0.535, 1.448, -2.755], [0.887, 0.517, -1.543], [0.862, 1.053, -0.296], [-0.005, -0.106, -0.699], [0.118, -1.274, -0.156], [-0.542, -1.526, 1.04], [-0.615, -2.919, 1.149], [-1.362, -3.247, 2.405], [-1.843, -2.234, 3.355], [-1.478, -0.924, 2.954], [-0.928, -0.417, 1.723], [1.11, 3.854, -1.903], [2.766, 3.887, -2.488], [2.443, 2.79, -1.179], [-0.25, 1.854, -2.497], [0.44, 0.853, -3.632], [1.896, -0.033, -1.851], [-1.038, 0.177, -0.875], [-0.262, -3.595, 0.664], [-1.391, -4.187, 2.751], [-2.236, -2.444, 4.246], [-2.107, 0.007, 3.601], [-0.819, 0.661, 1.564]]}

## C=CCc1ccnc(S)n1

Relaxed:
{"atoms": ["C", "C", "C", "C", "C", "C", "N", "C", "S", "N", "H", "H", "H", "H", "H", "H", "H", "H"],
 "positions": [[-2.687, -1.599, -0.894], [-1.889, -0.545, -1.054], [-0.421, -0.645, -1.356], [0.401, -0.017, -0.265], [0.554, -0.632, 0.976], [1.316, 0.033, 1.918], [1.886, 1.219, 1.682], [1.667, 1.72, 0.468], [2.37, 3.275, 0.062], [0.957, 1.168, -0.522], [-2.307, -2.608, -0.988], [-3.738, -1.48, -0.674], [-2.29, 0.457, -0.957], [-0.187, -0.125, -2.284], [-0.145, -1.695, -1.464], [0.094, -1.585, 1.19], [1.485, -0.386, 2.901], [2.934, 3.443, 1.262]]}

0.350 eV higher:
{"atoms": ["C", "C", "C", "C", "C", "C", "N", "C", "S", "N", "H", "H", "H", "H", "H", "H", "H", "H"],
 "positions": [[-2.688, -1.611, -0.88], [-1.927, -0.542, -1.01], [-0.392, -0.652, -1.366], [0.408, -0.034, -0.246], [0.549, -0.636, 0.947], [1.32, 0.042, 1.948], [1.91, 1.213, 1.651], [1.656, 1.719, 0.449], [2.365, 3.262, 0.061], [0.959, 1.161, -0.525], [-2.296, -2.649, -1.016], [-3.754, -1.485, -0.693], [-2.27, 0.442, -0.944], [-0.199, -0.115, -2.264], [-0.17, -1.691, -1.456], [0.08, -1.583, 1.21], [1.474, -0.361, 2.917], [2.947, 3.414, 1.311]]}